## Bonds broken and formed, computed (gas phase, 298.15 K, bond dissociation enthalpies in kcal/mol, ±0.6 kcal/mol)

CC(=O)CC(C=O)Cc1ccco1 + F → CC(=O)CF + O=CCCc1ccco1: ΔH 16.7 kcal/mol
  broken: C-C in CC(=O)CC(C=O)Cc1ccco1 76.7, F-H in F 136.3
  formed: C-F in CC(=O)CF 104.7, C-H in O=CCCc1ccco1 91.6